# Calculated isomers of C8H15NO2 (gas phase, 298.15 K, ±0.009 eV)

isomer: enthalpy above the lowest of these (eV)
NC(=O)[C@@H]1CC[C@@H](CCO)C1: 0.000
NC(=O)[C@@H]1CC[C@H](CCO)C1: 0.017